**Computed enthalpies of homolysis (gas phase, 298.15 K, ±0.6 kcal/mol)**

COC(=O)COc1cccc([N+](=O)[O-])c1:

{"bond": "C-O", "radicals_formed": "[CH3] + [O]C(=O)COc1cccc([N+](=O)[O-])c1", "enthalpy_of_homolysis_kcal_per_mol": 90.3}
{"bond": "C-O", "radicals_formed": "C[O] + O=[C]COc1cccc([N+](=O)[O-])c1", "enthalpy_of_homolysis_kcal_per_mol": 100.5}
{"bond": "C-C", "radicals_formed": "CO[C]=O + [CH2]Oc1cccc([N+](=O)[O-])c1", "enthalpy_of_homolysis_kcal_per_mol": 89.1}
{"bond": "C-O", "radicals_formed": "[CH2]C(=O)OC + [O]c1cccc([N+](=O)[O-])c1", "enthalpy_of_homolysis_kcal_per_mol": 63.0}
{"bond": "C-O", "radicals_formed": "COC(=O)C[O] + O=[N+]([O-])c1c[c]ccc1", "enthalpy_of_homolysis_kcal_per_mol": 103.6}
{"bond": "C-H", "radicals_formed": "[CH2]OC(=O)COc1cccc([N+](=O)[O-])c1 + [H]", "enthalpy_of_homolysis_kcal_per_mol": 100.1}
{"bond": "C-H", "radicals_formed": "COC(=O)[CH]Oc1cccc([N+](=O)[O-])c1 + [H]", "enthalpy_of_homolysis_kcal_per_mol": 91.2}
{"bond": "C-H", "radicals_formed": "COC(=O)COc1[c]ccc([N+](=O)[O-])c1 + [H]", "enthalpy_of_homolysis_kcal_per_mol": 113.7}
{"bond": "C-H", "radicals_formed": "COC(=O)COc1c[c]cc([N+](=O)[O-])c1 + [H]", "enthalpy_of_homolysis_kcal_per_mol": 113.5}
{"bond": "C-H", "radicals_formed": "COC(=O)COc1cc[c]c([N+](=O)[O-])c1 + [H]", "enthalpy_of_homolysis_kcal_per_mol": 116.4}
{"bond": "C-H", "radicals_formed": "COC(=O)COc1[c]c([N+](=O)[O-])ccc1 + [H]", "enthalpy_of_homolysis_kcal_per_mol": 115.1}
{"bond": "C-N", "radicals_formed": "COC(=O)COc1c[c]ccc1 + O=[N+][O-]", "enthalpy_of_homolysis_kcal_per_mol": 73.9}

COC(=O)c1cccc(OCC(C)(C)C)c1:

{"bond": "C-O", "radicals_formed": "[CH3] + CC(C)(C)COc1cccc(C([O])=O)c1", "enthalpy_of_homolysis_kcal_per_mol": 87.4}
{"bond": "C-O", "radicals_formed": "C[O] + CC(C)(C)COc1cccc([C]=O)c1", "enthalpy_of_homolysis_kcal_per_mol": 100.4}
{"bond": "C-C", "radicals_formed": "CO[C]=O + CC(C)(C)COc1c[c]ccc1", "enthalpy_of_homolysis_kcal_per_mol": 107.9}
{"bond": "C-O", "radicals_formed": "COC(=O)c1c[c]ccc1 + CC(C)(C)C[O]", "enthalpy_of_homolysis_kcal_per_mol": 102.3}
{"bond": "C-O", "radicals_formed": "COC(=O)c1cccc([O])c1 + [CH2]C(C)(C)C", "enthalpy_of_homolysis_kcal_per_mol": 70.3}
{"bond": "C-C", "radicals_formed": "[CH2]Oc1cccc(C(=O)OC)c1 + C[C](C)C", "enthalpy_of_homolysis_kcal_per_mol": 86.9}
{"bond": "C-C", "radicals_formed": "COC(=O)c1cccc(OC[C](C)C)c1 + [CH3]", "enthalpy_of_homolysis_kcal_per_mol": 88.9}
{"bond": "C-H", "radicals_formed": "[CH2]OC(=O)c1cccc(OCC(C)(C)C)c1 + [H]", "enthalpy_of_homolysis_kcal_per_mol": 99.1}
{"bond": "C-H", "radicals_formed": "COC(=O)c1[c]ccc(OCC(C)(C)C)c1 + [H]", "enthalpy_of_homolysis_kcal_per_mol": 114.6}
{"bond": "C-H", "radicals_formed": "COC(=O)c1c[c]cc(OCC(C)(C)C)c1 + [H]", "enthalpy_of_homolysis_kcal_per_mol": 112.8}
{"bond": "C-H", "radicals_formed": "COC(=O)c1cc[c]c(OCC(C)(C)C)c1 + [H]", "enthalpy_of_homolysis_kcal_per_mol": 113.3}
{"bond": "C-H", "radicals_formed": "COC(=O)c1cccc(O[CH]C(C)(C)C)c1 + [H]", "enthalpy_of_homolysis_kcal_per_mol": 97.5}
{"bond": "C-H", "radicals_formed": "[CH2]C(C)(C)COc1cccc(C(=O)OC)c1 + [H]", "enthalpy_of_homolysis_kcal_per_mol": 103.0}
{"bond": "C-H", "radicals_formed": "COC(=O)c1[c]c(OCC(C)(C)C)ccc1 + [H]", "enthalpy_of_homolysis_kcal_per_mol": 113.9}

COC(=O)c1cccc(OCC(C)=O)c1:

{"bond": "C-O", "radicals_formed": "[CH3] + CC(=O)COc1cccc(C([O])=O)c1", "enthalpy_of_homolysis_kcal_per_mol": 88.1}
{"bond": "C-O", "radicals_formed": "C[O] + CC(=O)COc1cccc([C]=O)c1", "enthalpy_of_homolysis_kcal_per_mol": 101.0}
{"bond": "C-C", "radicals_formed": "CO[C]=O + CC(=O)COc1c[c]ccc1", "enthalpy_of_homolysis_kcal_per_mol": 107.7}
{"bond": "C-O", "radicals_formed": "COC(=O)c1c[c]ccc1 + CC(=O)C[O]", "enthalpy_of_homolysis_kcal_per_mol": 101.2}
{"bond": "C-O", "radicals_formed": "COC(=O)c1cccc([O])c1 + [CH2]C(C)=O", "enthalpy_of_homolysis_kcal_per_mol": 60.9}
{"bond": "C-C", "radicals_formed": "[CH2]Oc1cccc(C(=O)OC)c1 + C[C]=O", "enthalpy_of_homolysis_kcal_per_mol": 80.2}
{"bond": "C-C", "radicals_formed": "COC(=O)c1cccc(OC[C]=O)c1 + [CH3]", "enthalpy_of_homolysis_kcal_per_mol": 85.8}
{"bond": "C-H", "radicals_formed": "[CH2]OC(=O)c1cccc(OCC(C)=O)c1 + [H]", "enthalpy_of_homolysis_kcal_per_mol": 99.3}
{"bond": "C-H", "radicals_formed": "COC(=O)c1[c]ccc(OCC(C)=O)c1 + [H]", "enthalpy_of_homolysis_kcal_per_mol": 115.0}
{"bond": "C-H", "radicals_formed": "COC(=O)c1c[c]cc(OCC(C)=O)c1 + [H]", "enthalpy_of_homolysis_kcal_per_mol": 113.1}
{"bond": "C-H", "radicals_formed": "COC(=O)c1cc[c]c(OCC(C)=O)c1 + [H]", "enthalpy_of_homolysis_kcal_per_mol": 113.2}
{"bond": "C-H", "radicals_formed": "COC(=O)c1cccc(O[CH]C(C)=O)c1 + [H]", "enthalpy_of_homolysis_kcal_per_mol": 86.9}
{"bond": "C-H", "radicals_formed": "[CH2]C(=O)COc1cccc(C(=O)OC)c1 + [H]", "enthalpy_of_homolysis_kcal_per_mol": 96.0}
{"bond": "C-H", "radicals_formed": "COC(=O)c1[c]c(OCC(C)=O)ccc1 + [H]", "enthalpy_of_homolysis_kcal_per_mol": 113.7}